# Geometry (computed, isolated molecules, Å, at the energy minimum)

23
C8H7N3O5
H -2.046 -2.018 -3.124
O 1.024 -1.753 -2.980
C 1.800 1.333 2.167
H -0.968 -1.833 -4.537
O 1.407 2.306 1.603
C 0.509 -0.051 0.794
N -2.982 0.641 0.586
H 2.075 0.899 4.212
C -0.076 -1.347 -2.680
N -0.704 0.342 1.148
H 3.483 0.560 3.214
C -0.276 -0.736 -1.313
C -1.615 0.188 0.212
C 2.670 1.263 3.376
N -1.507 -0.313 -0.997
C -1.267 -1.411 -3.584
O 1.496 0.051 1.728
H 1.783 -0.948 -0.714
O -3.613 1.226 -0.274
O -3.350 0.383 1.717
H -1.690 -0.416 -3.714
C 0.794 -0.618 -0.439
H 3.054 2.251 3.599
SMILES: CC(=O)Oc1cc(C(C)=O)nc([N+](=O)[O-])n1